**Bonds broken and formed, computed (gas phase, 298.15 K, bond dissociation enthalpies in kcal/mol, from a machine-learned potential, ±0.6 kcal/mol)**

NCCOC(=O)NCc1ccccc1 + O → NO + CCOC(=O)NCc1ccccc1; broken N-C in NCCOC(=O)NCc1ccccc1 87.5, O-H in O 118.6; formed N-O in NO 63.6, C-H in CCOC(=O)NCc1ccccc1 102.9; ΔH 206.1 - 166.5 = 39.6 kcal/mol

CN(CCN)C(=O)CS(C)(=O)=O + C → CN + CCN(C)C(=O)CS(C)(=O)=O; broken N-C in CN(CCN)C(=O)CS(C)(=O)=O 88.0, C-H in C 104.7; formed N-C in CN 84.2, C-H in CCN(C)C(=O)CS(C)(=O)=O 101.9; ΔH 192.7 - 186.1 = 6.6 kcal/mol